Electron affinities of radicals, calculated (gas phase, 298.15 K, ±0.5 kcal/mol)

radical	anion	electron affinity (kcal/mol)
C=CCC(C[NH])CCC	C=CCC(C[NH-])CCC	20.1
C=CCC(C[NH])OC	C=CCC(C[NH-])OC	21.7
C=CCC(C[NH])COC(C)=O	C=CCC(C[NH-])COC(C)=O	24.5
C=CCC(C[NH])Cc1ccc(C)cc1	C=CCC(C[NH-])Cc1ccc(C)cc1	25.1
C=CCCC(C[NH])CN	C=CCCC(C[NH-])CN	27.2
C=CCC(C[NH])NC(C)=O	C=CCC(C[NH-])NC(C)=O	34.5
[CH2]C(=O)NC(CN)CC=C	C=CCC(CN)NC([CH2-])=O	38.8
[CH2]C(=O)OCC(CN)CC=C	C=CCC(CN)COC([CH2-])=O	45.4
C=CCC(CN)[N]C(C)=O	C=CCC(CN)[N-]C(C)=O	65.7